## Computed geometry (isolated molecules, Å, at the energy minimum)

### O=C(NCCc1ccccc1)C1CCSCC1, C14H19NOS

Rotational constants (GHz): 0.779, 0.213, 0.181

36
O=C(NCCc1ccccc1)C1CCSCC1
O 1.159 2.222 0.337
C 1.135 1.095 -0.131
N 1.459 -0.001 0.603
C 1.712 0.103 2.025
C 0.432 0.286 2.846
C -0.550 -0.824 2.603
C -0.335 -2.096 3.139
C -1.206 -3.143 2.864
C -2.311 -2.934 2.044
C -2.539 -1.672 1.507
C -1.663 -0.627 1.787
C 0.758 0.834 -1.577
C -0.717 1.191 -1.780
C -1.181 0.936 -3.206
S -0.289 1.934 -4.417
C 1.379 1.413 -3.963
C 1.681 1.641 -2.490
H 1.258 -0.904 0.215
H 2.372 0.953 2.185
H 2.233 -0.802 2.334
H -0.010 1.246 2.580
H 0.705 0.327 3.902
H 0.521 -2.264 3.781
H -1.026 -4.119 3.291
H -2.989 -3.747 1.829
H -3.399 -1.500 0.875
H -1.844 0.357 1.372
H 0.892 -0.232 -1.798
H -1.326 0.592 -1.097
H -0.860 2.241 -1.523
H -1.071 -0.119 -3.464
H -2.232 1.197 -3.323
H 1.507 0.361 -4.227
H 2.053 1.996 -4.590
H 1.574 2.698 -2.245
H 2.718 1.359 -2.289

### OB(O)N1CCC[C@H](Cc2ccncn2)[C@H]2CC[C@H]21, C13H20BN3O2

Rotational constants (GHz): 0.656, 0.210, 0.198

39
OB(O)N1CCC[C@H](Cc2ccncn2)[C@H]2CC[C@H]21
O 3.872 1.965 -0.211
B 3.064 1.458 0.787
O 3.715 0.898 1.857
N 1.644 1.518 0.737
C 1.044 2.399 -0.266
C -0.457 2.253 -0.438
C -0.930 0.854 -0.820
C -0.577 -0.244 0.199
C -1.586 -1.393 0.101
C -1.612 -1.993 -1.272
C -2.739 -1.958 -2.087
C -2.637 -2.528 -3.346
N -1.512 -3.095 -3.788
C -0.493 -3.076 -2.929
N -0.477 -2.561 -1.702
C -0.528 0.357 1.593
C -0.168 -0.593 2.757
C 1.292 -0.121 2.663
C 0.820 1.114 1.866
H 3.403 2.357 -0.944
H 4.662 0.926 1.711
H 1.500 2.176 -1.236
H 1.259 3.451 -0.041
H -0.757 2.953 -1.221
H -0.963 2.585 0.470
H -0.535 0.586 -1.803
H -2.019 0.892 -0.927
H 0.406 -0.653 -0.041
H -2.584 -1.030 0.362
H -1.321 -2.181 0.806
H -3.659 -1.503 -1.751
H -3.479 -2.534 -4.026
H 0.428 -3.533 -3.268
H -1.429 0.950 1.763
H -0.350 -1.656 2.615
H -0.648 -0.281 3.683
H 1.880 -0.778 2.028
H 1.842 0.060 3.580
H 0.629 1.957 2.539

### C[C@H]1CCN[C@H]2C[C@@H](NC(=O)[C@H]3CCCCN3)CN[C@H]12, C15H28N4O

Rotational constants (GHz): 0.566, 0.181, 0.166

48
C[C@H]1CCN[C@H]2C[C@@H](NC(=O)[C@H]3CCCCN3)CN[C@H]12
C -0.469 -3.541 -1.648
C -1.716 -2.792 -1.202
C -2.341 -3.437 0.031
C -3.551 -2.648 0.496
N -3.135 -1.280 0.782
C -2.643 -0.589 -0.402
C -2.317 0.862 -0.033
C -1.242 1.477 -0.934
N 0.063 1.363 -0.303
C 1.131 2.065 -0.737
O 1.107 2.802 -1.712
C 2.383 1.920 0.114
C 2.473 3.123 1.052
C 3.686 3.013 1.966
C 3.659 1.686 2.714
C 3.558 0.536 1.728
N 2.360 0.687 0.900
C -1.255 0.762 -2.283
N -0.969 -0.668 -2.178
C -1.415 -1.316 -0.938
H -0.694 -4.591 -1.837
H -0.059 -3.118 -2.564
H 0.298 -3.500 -0.871
H -2.448 -2.814 -2.016
H -1.608 -3.470 0.841
H -2.628 -4.465 -0.198
H -3.967 -3.078 1.407
H -4.329 -2.690 -0.282
H -3.905 -0.756 1.179
H -3.391 -0.597 -1.212
H -1.988 0.882 1.008
H -3.226 1.462 -0.092
H -1.437 2.538 -1.101
H 0.184 0.840 0.549
H 3.233 1.955 -0.581
H 2.507 4.030 0.449
H 1.562 3.155 1.656
H 4.598 3.072 1.366
H 3.709 3.850 2.664
H 4.554 1.566 3.324
H 2.794 1.657 3.381
H 4.470 0.516 1.113
H 3.489 -0.417 2.252
H 2.305 -0.102 0.266
H -2.242 0.910 -2.731
H -0.523 1.216 -2.947
H 0.023 -0.812 -2.291
H -0.648 -1.267 -0.147

### C[C@H]1CCN[C@@H]2C[C@H](NC(=O)[C@@H]3CCCCN3)CN[C@H]12, C15H28N4O

Rotational constants (GHz): 0.629, 0.180, 0.159

48
C[C@H]1CCN[C@@H]2C[C@H](NC(=O)[C@@H]3CCCCN3)CN[C@H]12
C 0.300 -1.430 -4.788
C 0.071 -0.506 -3.603
C -0.426 0.873 -4.020
C -0.528 1.811 -2.804
N -0.869 1.111 -1.554
C -1.709 -0.051 -1.861
C -2.446 -0.603 -0.643
C -1.573 -1.445 0.275
N -0.624 -0.589 0.972
C 0.067 -1.026 2.048
O -0.001 -2.171 2.471
C 0.989 0.007 2.686
C 1.096 -0.185 4.194
C 2.090 0.819 4.770
C 1.736 2.244 4.353
C 1.574 2.340 2.839
N 0.615 1.370 2.304
C -0.855 -2.514 -0.553
N -0.096 -1.971 -1.669
C -0.885 -1.139 -2.575
H 1.082 -1.047 -5.444
H -0.614 -1.525 -5.377
H 0.591 -2.422 -4.446
H 1.033 -0.365 -3.094
H 0.243 1.305 -4.766
H -1.401 0.768 -4.504
H 0.420 2.325 -2.646
H -1.283 2.578 -2.988
H -0.004 0.782 -1.138
H -2.475 0.313 -2.551
H -3.253 -1.247 -1.000
H -2.902 0.223 -0.095
H -2.187 -1.946 1.026
H -0.568 0.397 0.765
H 1.978 -0.173 2.249
H 0.107 -0.032 4.637
H 1.389 -1.210 4.413
H 2.126 0.738 5.857
H 3.092 0.577 4.402
H 0.796 2.540 4.827
H 2.501 2.946 4.691
H 2.534 2.150 2.352
H 1.253 3.338 2.542
H -0.293 1.574 2.711
H -1.608 -3.200 -0.951
H -0.188 -3.086 0.088
H 0.686 -1.435 -1.310
H -1.582 -1.810 -3.094

### C[C@H]1CCN[C@@H]2C[C@H](NC(=O)[C@@H]3CCCCN3)CN[C@@H]12, C15H28N4O

Rotational constants (GHz): 1.013, 0.124, 0.116

48
C[C@H]1CCN[C@@H]2C[C@H](NC(=O)[C@@H]3CCCCN3)CN[C@@H]12
C -2.648 2.328 3.706
C -1.280 2.872 3.303
C -0.294 2.868 4.475
C 0.166 1.453 4.821
N 0.719 0.722 3.683
C -0.200 0.708 2.550
C 0.439 -0.011 1.373
C -0.468 0.014 0.152
N 0.209 -0.595 -0.974
C -0.462 -1.027 -2.064
O -1.679 -0.998 -2.164
C 0.421 -1.538 -3.198
C -0.254 -2.660 -3.977
C 0.631 -3.074 -5.148
C 2.039 -3.421 -4.672
C 2.623 -2.287 -3.836
N 1.761 -1.890 -2.721
C -0.888 1.446 -0.164
N -1.549 2.007 1.003
C -0.644 2.113 2.135
H -3.062 2.932 4.514
H -3.341 2.348 2.868
H -2.593 1.299 4.058
H -1.420 3.909 2.978
H -0.753 3.337 5.348
H 0.584 3.466 4.212
H -0.671 0.870 5.210
H 0.921 1.483 5.607
H 1.584 1.166 3.393
H -1.089 0.150 2.856
H 1.380 0.497 1.124
H 0.684 -1.036 1.654
H -1.374 -0.561 0.346
H 1.216 -0.609 -1.032
H 0.552 -0.684 -3.873
H -1.236 -2.332 -4.312
H -0.411 -3.508 -3.304
H 0.190 -3.918 -5.679
H 0.688 -2.246 -5.861
H 2.003 -4.328 -4.061
H 2.693 -3.633 -5.520
H 2.768 -1.403 -4.463
H 3.598 -2.561 -3.434
H 1.672 -2.684 -2.092
H 0.014 2.011 -0.453
H -1.577 1.438 -1.006
H -1.944 2.912 0.783
H 0.280 2.656 1.856

### CN(C)[C@H]1NC(=O)[C@H]1CF, C6H11FN2O

Rotational constants (GHz): 1.572, 1.223, 0.745

21
CN(C)[C@H]1NC(=O)[C@H]1CF
C -2.266 -0.101 -0.123
N -0.866 -0.030 -0.510
C -0.706 0.889 -1.630
C -0.057 0.421 0.596
N -0.159 -0.415 1.788
C 1.173 -0.721 1.851
O 1.836 -1.338 2.640
C 1.459 0.052 0.552
C 1.988 -0.805 -0.564
F 2.410 -0.009 -1.627
H -2.656 0.871 0.217
H -2.396 -0.834 0.670
H -2.855 -0.423 -0.980
H 0.339 0.946 -1.923
H -1.284 0.524 -2.475
H -1.058 1.902 -1.381
H -0.235 1.486 0.816
H -0.864 -0.466 2.505
H 2.122 0.898 0.728
H 2.853 -1.366 -0.213
H 1.223 -1.482 -0.937